## Acidities of COCCC(C)[N+](=O)[O-] (computed, isolated molecules, 298.15 K, from a machine-learned potential, ±0.5 kcal/mol)

ion formed	atom	deprotonation enthalpy (kcal/mol)
COCC[C-](C)[N+](=O)[O-]	C	355.0